Computed isomers (gas phase, 298.15 K, machine-learned potential, ±0.3 kcal/mol):

C5H9NO2S:

{"isomer": "O=C(O)[C@@H](NS)C1CC1", "delta_h_relative_to_the_lowest_isomer_listed_kcal_per_mol": 19.4}
{"isomer": "C=C[C@@H](N)C(=O)OCS", "delta_h_relative_to_the_lowest_isomer_listed_kcal_per_mol": 12.1}
{"isomer": "C=CCOC(=O)[C@@H](N)S", "delta_h_relative_to_the_lowest_isomer_listed_kcal_per_mol": 11.7}
{"isomer": "C=CCN[C@@H](S)C(=O)O", "delta_h_relative_to_the_lowest_isomer_listed_kcal_per_mol": 9.0}
{"isomer": "O=C(O)[C@@H]1CCN(S)C1", "delta_h_relative_to_the_lowest_isomer_listed_kcal_per_mol": 0.3}
{"isomer": "C=C(C)N[C@@H](S)C(=O)O", "delta_h_relative_to_the_lowest_isomer_listed_kcal_per_mol": 0.0}

C7H3F3N4O2:

{"isomer": "N#Cc1cc(/C=N\\O)nnc1OC(F)(F)F", "delta_h_relative_to_the_lowest_isomer_listed_kcal_per_mol": 2.2}
{"isomer": "N#Cc1cc(/C=N/O)nnc1OC(F)(F)F", "delta_h_relative_to_the_lowest_isomer_listed_kcal_per_mol": 0.0}